A molecule relaxed and distorted: calculated positions (Å); atoms in the order of the SMILES, hydrogens last

**O=C/N=C\C=C\C(=O)O**

Relaxed:
atom x y z
O1 3.144 -0.863 -0.426
C2 2.842 -0.613 0.712
N3 2.264 0.590 1.132
C4 1.067 0.902 0.826
C5 0.114 0.072 0.093
C6 -1.126 0.512 -0.149
C7 -2.091 -0.337 -0.884
O8 -1.886 -1.462 -1.259
O9 -3.252 0.313 -1.089
H10 3.082 -1.279 1.553
H11 0.709 1.875 1.153
H12 0.416 -0.905 -0.261
H13 -1.460 1.489 0.171
H14 -3.825 -0.295 -1.573

0.511 eV higher:
atom x y z
O1 3.113 -0.856 -0.463
C2 2.836 -0.618 0.762
N3 2.283 0.572 1.153
C4 1.083 0.900 0.849
C5 0.130 0.101 0.093
C6 -1.121 0.502 -0.151
C7 -2.052 -0.354 -0.892
O8 -1.883 -1.477 -1.247
O9 -3.312 0.332 -1.094
H10 3.053 -1.272 1.541
H11 0.711 1.861 1.136
H12 0.409 -0.935 -0.276
H13 -1.458 1.508 0.163
H14 -3.861 -0.277 -1.539